Relaxed molecules: calculated positions (Å); atoms in the order of the SMILES, hydrogens last

atom x y z
N1 -1.797 -0.460 -2.441
C2 -0.537 -0.945 -1.882
C3 -0.481 -0.958 -0.372
N4 -1.125 -1.815 0.336
O5 -1.825 -2.720 -0.480
C6 0.296 0.051 0.377
C7 0.732 -0.206 1.682
C8 1.448 0.744 2.393
C9 1.723 1.958 1.787
F10 2.418 2.880 2.471
C11 1.311 2.251 0.502
C12 0.598 1.285 -0.201
H13 -2.549 -1.052 -2.115
H14 -1.995 0.473 -2.102
H15 0.278 -0.341 -2.274
H16 -0.381 -1.962 -2.235
H17 -2.235 -3.298 0.167
H18 0.507 -1.163 2.130
H19 1.798 0.555 3.396
H20 1.543 3.211 0.067
H21 0.272 1.513 -1.205

Bonds of each atom but hydrogen, with their lengths:
N1: C2 1.461, H13 1.011, H14 1.012
C2: N1 1.461, C3 1.511, H15 1.088, H16 1.088
C3: C2 1.511, N4 1.285, C6 1.477
N4: C3 1.285, O5 1.405
O5: N4 1.405, H17 0.960
C6: C3 1.477, C7 1.400, C12 1.396
C7: C6 1.400, C8 1.386, H18 1.080
C8: C7 1.386, C9 1.384, H19 1.079
C9: C8 1.384, F10 1.342, C11 1.381
F10: C9 1.342
C11: C9 1.381, C12 1.391, H20 1.079
C12: C6 1.396, C11 1.391, H21 1.080

Double bond: C3=N4
Aromatic bonds: C6:C7, C6:C12, C7:C8, C8:C9, C9:C11, C11:C12

SMILES: NC/C(=N\O)c1ccc(F)cc1

atom x y z
C1 0.106 -0.821 2.580
O2 -0.076 -0.438 1.226
C3 0.993 0.214 0.679
C4 1.121 0.352 -0.641
C5 0.168 -0.216 -1.654
C6 -1.070 0.649 -1.866
O7 -1.978 0.587 -0.781
H8 -0.834 -1.248 2.913
H9 0.354 0.044 3.196
H10 0.897 -1.568 2.664
H11 1.697 0.637 1.386
H12 1.961 0.939 -0.982
H13 0.685 -0.320 -2.609
H14 -0.160 -1.210 -1.346
H15 -1.614 0.299 -2.743
H16 -0.766 1.685 -2.049
H17 -1.482 0.417 0.026

Bonds of each atom but hydrogen, with their lengths:
C1: O2 1.419, H8 1.085, H9 1.090, H10 1.091
O2: C1 1.419, C3 1.366
C3: O2 1.366, C4 1.333, H11 1.084
C4: C3 1.333, C5 1.502, H12 1.080
C5: C4 1.502, C6 1.525, H13 1.091, H14 1.091
C6: C5 1.525, O7 1.416, H15 1.090, H16 1.095
O7: C6 1.416, H17 0.962

Double bond: C3=C4

SMILES: CO/C=C\CCO